## Calculated isomers (isolated molecules, 298.15 K, from a machine-learned potential, ±0.2 kcal/mol)

### C5H7NO4

| isomer | ΔH relative to the lowest isomer listed (kcal/mol) |
| --- | --- |
| O=C(O)N([C@@H]1CO1)[C@H]1CO1 | 0.0 |
| O=C(O)N([C@@H]1CO1)[C@@H]1CO1 | 1.5 |

### C5H9NO3Si

| isomer | ΔH relative to the lowest isomer listed (kcal/mol) |
| --- | --- |
| C=CO[C@@H]([SiH3])/C=C\[N+](=O)[O-] | 0.0 |
| C=CO[C@@H]([SiH3])/C=C/[N+](=O)[O-] | 0.5 |